## Geometry and vibrations (computed, gas phase, Å, at the energy minimum)

### COc1ccc2nnc(Br)nc2c1O[C@H]1CCCOC1, C13H14BrN3O3

34
COc1ccc2nnc(Br)nc2c1O[C@H]1CCCOC1
C -3.8357 1.4125 -0.1689
O -2.6046 0.7228 -0.3201
C -2.0405 0.1894 0.7800
C -2.6082 0.2948 2.0773
C -1.9884 -0.2578 3.1662
C -0.7702 -0.9437 2.9908
N -0.1624 -1.4904 4.0748
N 0.9557 -2.1354 3.9222
C 1.4533 -2.2253 2.6535
Br 3.0650 -3.1861 2.5443
N 0.9643 -1.7434 1.5513
C -0.2026 -1.0635 1.7029
C -0.8435 -0.4882 0.5848
O -0.3543 -0.6600 -0.6652
C 0.8842 0.0148 -0.9519
C 1.7262 -0.8805 -1.8304
C 2.9513 -0.1053 -2.3078
C 2.5261 1.2106 -2.9347
O 1.7575 1.9898 -2.0307
C 0.5676 1.3211 -1.6632
H -4.1076 1.7413 -1.1653
H -4.6116 0.7533 0.2208
H -3.7247 2.2796 0.4830
H -3.5398 0.8221 2.2087
H -2.4064 -0.1850 4.1592
H 1.4117 0.2251 -0.0196
H 1.1180 -1.1850 -2.6864
H 2.0021 -1.7771 -1.2773
H 3.6111 0.1047 -1.4637
H 3.5187 -0.6930 -3.0307
H 1.9376 1.0218 -3.8420
H 3.3852 1.8219 -3.2017
H -0.0445 1.1008 -2.5466
H 0.0095 1.9932 -1.0137

Harmonic vibrations (cm^-1): 13, 33, 39, 56, 88, 118, 126, 150, 184, 193, 242, 243, 276, 292, 305, 327, 344, 364, 390, 430, 446, 451, 466, 471, 538, 585, 604, 618, 635, 650, 726, 742, 753, 806, 833, 846, 880, 896, 915, 941, 969, 988, 992, 994, 1035, 1051, 1058, 1126, 1136, 1142, 1157, 1180, 1192, 1196, 1209, 1210, 1239, 1250, 1288, 1302, 1322, 1322, 1342, 1345, 1352, 1382, 1390, 1409, 1416, 1427, 1475, 1486, 1488, 1496, 1500, 1502, 1511, 1514, 1516, 1554, 1602, 1648, 2983, 2995, 3032, 3035, 3043, 3064, 3092, 3106, 3106, 3108, 3113, 3168, 3211, 3228
Zero-point energy: 7.192 eV
Entropy at 298.15 K (vibrations below 60 cm^-1 counted as 60): 567.7 J/(mol K)
Rotational constants (GHz): 0.312, 0.207, 0.131

### COc1ccc2nnc(C#N)cc2c1, C10H7N3O

21
COc1ccc2nnc(C#N)cc2c1
C -2.7462 2.2574 0.0089
O -2.5652 1.1849 0.9197
C -1.4601 0.4306 0.7635
C -1.3384 -0.6268 1.7108
C -0.2713 -1.4717 1.6776
C 0.7328 -1.3008 0.6892
N 1.7769 -2.1724 0.7011
N 2.7280 -2.0689 -0.1772
C 2.6605 -1.0746 -1.1075
C 3.7541 -1.0318 -2.0407
N 4.6126 -0.9566 -2.8130
C 1.6427 -0.1540 -1.1895
C 0.6086 -0.2520 -0.2489
C -0.5056 0.6214 -0.2057
H -3.6712 2.7416 0.2992
H -1.9218 2.9679 0.0782
H -2.8288 1.8880 -1.0138
H -2.1198 -0.7291 2.4495
H -0.1585 -2.2790 2.3860
H 1.6475 0.6117 -1.9525
H -0.5768 1.4139 -0.9346

Harmonic vibrations (cm^-1): 78, 85, 119, 153, 212, 216, 251, 315, 347, 381, 396, 461, 471, 507, 509, 567, 624, 636, 690, 693, 776, 792, 795, 843, 856, 924, 974, 996, 1000, 1067, 1121, 1146, 1175, 1183, 1215, 1257, 1273, 1286, 1338, 1390, 1453, 1456, 1489, 1508, 1515, 1523, 1597, 1627, 1668, 2289, 3031, 3104, 3172, 3199, 3206, 3216, 3221
Zero-point energy: 4.178 eV
Entropy at 298.15 K (vibrations below 60 cm^-1 counted as 60): 433.7 J/(mol K)
Rotational constants (GHz): 1.710, 0.396, 0.322

### COc1ccc2nnc(C(C)(C)C)cc2c1C(F)(F)F, C14H15F3N2O

35
COc1ccc2nnc(C(C)(C)C)cc2c1C(F)(F)F
C 2.8735 -1.1509 -4.5793
O 2.6072 -1.3417 -3.1986
C 1.6264 -0.6212 -2.6222
C 0.8788 0.3306 -3.3705
C -0.1138 1.0572 -2.7833
C -0.4135 0.8731 -1.4167
N -1.4239 1.6306 -0.9063
N -1.7564 1.5119 0.3392
C -1.0946 0.6345 1.1536
C -1.6055 0.6236 2.5829
C -0.8307 -0.3574 3.4561
C -1.4649 2.0349 3.1623
C -3.0851 0.2264 2.5676
C -0.0674 -0.1551 0.6992
C 0.3170 -0.0608 -0.6551
C 1.3527 -0.8202 -1.2769
C 2.0923 -1.8078 -0.4131
F 1.2402 -2.7000 0.1268
F 2.6891 -1.1844 0.6203
F 3.0317 -2.5062 -1.0314
H 3.1963 -0.1302 -4.7834
H 3.6795 -1.8380 -4.8106
H 2.0026 -1.3945 -5.1876
H 1.1002 0.4792 -4.4145
H -0.6909 1.7831 -3.3375
H 0.2284 -0.1016 3.5082
H -1.2303 -0.3265 4.4694
H -0.9227 -1.3817 3.0934
H -0.4174 2.3369 3.1976
H -2.0119 2.7532 2.5557
H -1.8616 2.0571 4.1780
H -3.4812 0.2435 3.5836
H -3.6603 0.9171 1.9547
H -3.2125 -0.7804 2.1677
H 0.4287 -0.8342 1.3706

Harmonic vibrations (cm^-1): 32, 38, 52, 75, 104, 112, 129, 194, 197, 216, 238, 252, 255, 278, 288, 315, 327, 336, 336, 348, 379, 380, 410, 429, 493, 497, 523, 524, 545, 618, 625, 638, 663, 691, 746, 749, 759, 808, 845, 850, 879, 917, 950, 959, 966, 986, 994, 1022, 1050, 1054, 1094, 1112, 1150, 1160, 1172, 1180, 1206, 1237, 1247, 1252, 1278, 1279, 1311, 1314, 1370, 1394, 1394, 1411, 1423, 1431, 1477, 1484, 1485, 1498, 1498, 1508, 1513, 1513, 1516, 1518, 1532, 1602, 1635, 1663, 3028, 3030, 3034, 3034, 3102, 3105, 3106, 3109, 3112, 3131, 3134, 3168, 3208, 3238, 3255
Zero-point energy: 7.422 eV
Entropy at 298.15 K (vibrations below 60 cm^-1 counted as 60): 571.1 J/(mol K)
Rotational constants (GHz): 0.621, 0.228, 0.179